## Computed deprotonation enthalpies (isolated molecules, 298.15 K, from a machine-learned potential, ±0.02 eV)

### COP(=O)(OC)OCC(=O)O

{"ion_formed": "COP(=O)(OC)OCC(=O)[O-]", "atom": "O", "deprotonation_enthalpy_ev": 14.425}
{"ion_formed": "COP(=O)(OC)O[CH-]C(=O)O", "atom": "C", "deprotonation_enthalpy_ev": 15.508}

### CSCNC(=O)OCS(C)(=O)=O

{"ion_formed": "CSC[N-]C(=O)OCS(C)(=O)=O", "atom": "N", "deprotonation_enthalpy_ev": 14.725}
{"ion_formed": "[CH2-]S(=O)(=O)COC(=O)NCSC", "atom": "C", "deprotonation_enthalpy_ev": 15.485}
{"ion_formed": "CSCNC(=O)O[CH-]S(C)(=O)=O", "atom": "C", "deprotonation_enthalpy_ev": 15.679}

### OCCc1sccc1Cl

{"ion_formed": "[O-]CCc1sccc1Cl", "atom": "O", "deprotonation_enthalpy_ev": 15.760}

### O=C1CC(Cc2ccccc2)CN1Br

{"ion_formed": "O=C1[CH-]C(Cc2ccccc2)CN1Br", "atom": "C", "deprotonation_enthalpy_ev": 15.599}